Computed geometry (gas phase, Å, at the energy minimum):

20
C6H9F3O2
O -1.156 0.932 -0.092
O 0.104 -1.643 -0.743
H 1.203 -2.131 -2.429
H -0.594 0.583 -2.019
H -1.395 -0.291 1.534
H 0.886 -1.013 1.525
C 0.166 -2.085 -2.081
H 1.465 0.630 1.193
F -0.256 1.199 3.341
C -0.710 1.608 2.148
F 0.070 2.619 1.748
H 0.487 1.675 -1.126
C -0.698 0.460 1.161
C 0.719 -0.388 -0.545
F -1.936 2.095 2.328
H 1.727 -0.388 -0.972
C -0.123 0.770 -1.058
C 0.707 -0.112 0.948
H -0.402 -1.438 -2.753
H -0.265 -3.081 -2.107

Structure: CO[C@H]1CO[C@H](C(F)(F)F)C1

20
C6H9F3O2
F -1.037 0.744 -3.022
C -0.200 -0.488 -0.545
O 1.541 -0.530 1.210
H 0.586 1.753 0.879
H -0.429 1.286 2.267
C -0.211 1.088 1.222
H -2.309 0.050 -0.864
O -1.411 1.288 0.485
C -1.340 0.524 -0.706
H 2.990 -1.928 1.364
H 0.665 -0.205 -1.144
H -0.508 -1.490 -0.829
F 0.012 2.154 -1.766
F -2.119 2.320 -2.023
H 1.833 -2.231 0.053
C 0.178 -0.350 0.935
C 1.943 -1.877 1.082
H 1.358 -2.524 1.742
C -1.119 1.451 -1.886
H -0.422 -1.033 1.548

Structure: CO[C@H]1CO[C@@H](C(F)(F)F)C1

19
C6H10O3
O -1.233 0.385 1.592
C -0.749 1.511 0.850
H 1.399 0.608 -2.381
C -0.370 -0.723 1.371
C -1.012 -1.699 0.398
H 0.971 -1.037 -1.843
H 1.490 -0.885 0.247
O -0.411 -2.624 -0.091
H -0.353 2.256 1.543
H -2.075 -1.505 0.182
C 0.342 0.978 -0.058
H 1.537 0.271 1.591
O -0.308 0.482 -1.213
C 0.572 -0.075 -2.170
C 0.916 -0.147 0.799
H -0.220 -1.243 2.319
H -1.567 1.938 0.275
H -0.008 -0.227 -3.076
H 1.081 1.736 -0.332

Structure: CO[C@H]1CO[C@@H](C=O)C1

22
C6H13NO2
C 1.279 -0.590 -0.099
H 1.243 0.657 1.696
H 1.649 -1.586 0.145
H 0.370 1.130 -2.834
H 0.142 -2.235 3.369
H 1.518 -2.136 2.256
H -0.058 1.806 -0.021
O 0.325 -0.692 -1.152
H -1.614 -0.762 -0.446
N -0.443 1.642 -2.515
H 1.250 -0.847 3.449
C 0.562 0.061 1.080
C -1.424 0.687 -2.010
H -1.708 -0.076 -2.742
C 0.753 -1.557 2.780
H -2.330 1.226 -1.728
C -0.493 0.889 0.374
H 2.118 0.028 -0.429
O -0.110 -0.888 1.890
H -1.324 1.124 1.034
H -0.815 2.136 -3.314
C -0.886 -0.018 -0.782

Structure: CO[C@H]1CO[C@H](CN)C1